Calculated forces (±0.009 eV/Å), one bond to hydrogen stretched or pressed. Atoms in the order of the SMILES, hydrogens last

| molecule | bond | relaxed length (Å) | length (Å) | force on H, away from its neighbour (eV/Å) | energy above the relaxed shape (eV) |
| --- | --- | --- | --- | --- | --- |
| COc1ccc(/C=C/C=C/C=C\SC)cc1 | C5–H21 | 1.08 | 1.30 | -4.13 | 0.55 |
| C=C/C=C(/B(O)O)C(=O)C1CCC1 | C10–H20 | 1.09 | 1.00 | 3.72 | 0.15 |